Calculated enthalpies of isomers of C8H9NO3 (gas phase, 298.15 K, ±0.2 kcal/mol)

isomer: ΔH relative to the lowest isomer listed (kcal/mol)
C=C/C=C(/C(=O)C1CC1)[N+](=O)[O-]: 0.1
C=C/C=C(\C(=O)C1CC1)[N+](=O)[O-]: 0.0